**Bond lengths and angles of CC[C@@H]1CCC[C@H](C(C)(C)C)[C@](NC)(C(=O)OC)C1, computed (gas phase, atoms numbered as in the SMILES, hydrogens last)**

| bond | length (Å) |
| --- | --- |
| C1-C2 | 1.525 |
| C2-C3 | 1.533 |
| C3-C4 | 1.529 |
| C4-C5 | 1.525 |
| C5-C6 | 1.530 |
| C6-C7 | 1.543 |
| C7-C8 | 1.567 |
| C8-C9 | 1.531 |
| C8-C10 | 1.533 |
| C8-C11 | 1.537 |
| C7-C12 | 1.571 |
| C12-N13 | 1.461 |
| N13-C14 | 1.458 |
| C12-C15 | 1.536 |
| C15=O16 | 1.206 |
| C15-O17 | 1.346 |
| O17-C18 | 1.432 |
| C12-C19 | 1.541 |
| C19-C3 | 1.534 |

| angle | value (degrees) |
| --- | --- |
| C1-C2-C3 | 114.8 |
| C2-C3-C4 | 111.0 |
| C2-C3-C19 | 111.1 |
| C4-C3-C19 | 110.5 |
| C3-C4-C5 | 114.9 |
| C4-C5-C6 | 115.5 |
| C5-C6-C7 | 113.0 |
| C6-C7-C8 | 110.9 |
| C6-C7-C12 | 111.8 |
| C8-C7-C12 | 119.5 |
| C7-C8-C9 | 113.5 |
| C7-C8-C10 | 113.9 |
| C7-C8-C11 | 107.1 |
| C9-C8-C10 | 108.0 |